Relaxed molecules, computed positions (Å). Atoms in the order of the SMILES, hydrogens last

O=[N+]([O-])[C@H]1CC[C@@H]1C(F)F:

atom x y z
O1 1.498 -1.736 1.395
N2 0.558 -1.954 0.643
O3 -0.042 -3.010 0.544
C4 0.135 -0.831 -0.233
C5 -1.348 -0.698 -0.581
C6 -1.171 0.833 -0.419
C7 0.106 0.557 0.408
C8 1.305 1.438 0.218
F9 1.620 1.518 -1.106
F10 1.010 2.698 0.631
H11 0.783 -0.876 -1.107
H12 -1.964 -1.122 0.208
H13 -1.670 -1.084 -1.542
H14 -0.928 1.315 -1.363
H15 -1.966 1.378 0.078
H16 -0.112 0.482 1.473
H17 2.188 1.094 0.752

Double bond: O1=N2

COP(=O)(OC)Oc1ccc(SC)cc1:

atom x y z
C1 -0.662 -3.680 0.990
O2 -0.221 -2.692 0.045
P3 1.195 -2.052 0.234
O4 1.616 -1.819 1.611
O5 2.129 -2.989 -0.608
C6 3.547 -2.788 -0.520
O7 1.115 -0.775 -0.698
C8 0.377 0.349 -0.335
C9 -0.572 0.804 -1.231
C10 -1.297 1.956 -0.940
C11 -1.073 2.645 0.251
S12 -1.928 4.105 0.732
C13 -3.014 4.403 -0.666
C14 -0.109 2.163 1.144
C15 0.622 1.021 0.858
H16 -1.718 -3.830 0.801
H17 -0.502 -3.323 2.004
H18 -0.121 -4.609 0.832
H19 3.857 -2.764 0.522
H20 3.820 -1.857 -1.013
H21 4.008 -3.625 -1.033
H22 -0.739 0.260 -2.148
H23 -2.033 2.300 -1.651
H24 -2.446 4.574 -1.578
H25 -3.716 3.584 -0.804
H26 -3.569 5.305 -0.418
H27 0.072 2.692 2.069
H28 1.360 0.641 1.547

Double bond: P3=O4
Aromatic bonds: C8:C9, C8:C15, C9:C10, C10:C11, C11:C14, C14:C15

C=CO[C@H](/C=C/[C@H]1CO1)C(F)F:

atom x y z
C1 -2.215 -1.205 0.789
C2 -1.592 -0.602 1.799
O3 -0.783 0.490 1.751
C4 -0.691 1.169 0.515
C5 0.307 0.567 -0.428
C6 1.122 -0.432 -0.098
C7 2.092 -1.020 -1.046
C8 1.647 -1.836 -2.181
O9 2.097 -0.493 -2.369
C10 -0.295 2.588 0.888
F11 -1.295 3.180 1.578
F12 -0.108 3.309 -0.246
H13 -2.838 -2.055 1.009
H14 -2.120 -0.893 -0.240
H15 -1.678 -0.950 2.818
H16 -1.679 1.229 0.046
H17 0.357 0.996 -1.421
H18 1.089 -0.861 0.896
H19 3.081 -1.221 -0.647
H20 2.302 -2.598 -2.585
H21 0.584 -1.983 -2.320
H22 0.613 2.624 1.487

Double bonds: C1=C2, C5=C6

C4 [C@H]: H16, C5, C10 anticlockwise seen from O3
C5=C6 E: C4 and C7 on opposite sides

OCCc1ncccc1-c1ccccc1:

atom x y z
O1 2.450 -0.823 -3.179
C2 1.323 -1.444 -2.600
C3 0.505 -0.493 -1.735
C4 1.199 -0.104 -0.452
N5 2.538 -0.160 -0.464
C6 3.213 0.127 0.651
C7 2.595 0.472 1.841
C8 1.210 0.539 1.859
C9 0.484 0.263 0.703
C10 -0.995 0.352 0.737
C11 -1.692 1.161 -0.162
C12 -3.075 1.264 -0.095
C13 -3.783 0.557 0.871
C14 -3.099 -0.250 1.774
C15 -1.714 -0.348 1.708
H16 2.963 -0.506 -2.425
H17 1.618 -2.316 -2.007
H18 0.704 -1.795 -3.425
H19 -0.457 -0.950 -1.497
H20 0.293 0.402 -2.325
H21 4.290 0.070 0.581
H22 3.181 0.689 2.722
H23 0.682 0.818 2.762
H24 -1.145 1.724 -0.907
H25 -3.600 1.899 -0.795
H26 -4.860 0.636 0.921
H27 -3.643 -0.802 2.527
H28 -1.183 -0.984 2.406

Aromatic bonds: C4:N5, C4:C9, N5:C6, C6:C7, C7:C8, C8:C9, C10:C11, C10:C15, C11:C12, C12:C13, C13:C14, C14:C15

CC(=O)NC(=S)N[SiH3]:

atom x y z
C1 -1.819 -2.037 1.297
C2 -1.151 -1.027 0.404
O3 -1.671 -0.615 -0.615
N4 0.078 -0.593 0.853
C5 0.924 0.353 0.281
S6 2.362 0.707 1.023
N7 0.518 0.932 -0.856
Si8 1.513 2.130 -1.668
H9 -2.377 -2.730 0.675
H10 -1.112 -2.580 1.919
H11 -2.523 -1.514 1.941
H12 0.445 -0.986 1.704
H13 -0.386 0.617 -1.198
H14 2.792 1.548 -2.095
H15 0.696 2.481 -2.844
H16 1.713 3.312 -0.820

Double bonds: C2=O3, C5=S6

CC#C[C@H]1N[C@H]1C#CC:

atom x y z
C1 -2.271 0.756 -2.190
C2 -1.103 -0.031 -1.810
C3 -0.138 -0.683 -1.497
C4 1.022 -1.456 -1.143
N5 2.318 -0.786 -0.929
C6 1.606 -1.354 0.231
C7 1.015 -0.479 1.207
C8 0.539 0.262 2.031
C9 -0.037 1.155 3.031
H10 -3.071 0.107 -2.539
H11 -2.643 1.329 -1.342
H12 -2.023 1.451 -2.991
H13 1.115 -2.412 -1.640
H14 2.154 0.216 -0.932
H15 2.079 -2.243 0.626
H16 -0.040 0.679 4.010
H17 -1.063 1.414 2.775
H18 0.540 2.074 3.104

Triple bonds: C2#C3, C7#C8